Effects of one substituent, computed (isolated molecules, 298.15 K, machine-learned potential, ±0.03 eV):

Addition of bromine to the C=C bond with BrBr:

| substituent | molecule | product | reaction enthalpy (eV) |
| --- | --- | --- | --- |
| phenyl | C=CS(=O)(=O)CCc1ccccc1 | O=S(=O)(CCc1ccccc1)C(Br)CBr | -1.156 |
| carboxy | C=CS(=O)(=O)CCC(=O)O | O=C(O)CCS(=O)(=O)C(Br)CBr | -1.121 |
| dimethylphosphino | C=CS(=O)(=O)CCP(C)C | CP(C)CCS(=O)(=O)C(Br)CBr | -1.120 |
| isopropyl | C=CS(=O)(=O)CCC(C)C | CC(C)CCS(=O)(=O)C(Br)CBr | -1.119 |
| chloro | C=CS(=O)(=O)CCCl | O=S(=O)(CCCl)C(Br)CBr | -1.098 |
| silyl | C=CS(=O)(=O)CC[SiH3] | O=S(=O)(CC[SiH3])C(Br)CBr | -1.090 |
| 4-aminophenyl | C=CS(=O)(=O)CCc1ccc(N)cc1 | Nc1ccc(CCS(=O)(=O)C(Br)CBr)cc1 | -1.083 |
| dimethylamino | C=CS(=O)(=O)CCN(C)C | CN(C)CCS(=O)(=O)C(Br)CBr | -1.080 |
| acetamido | C=CS(=O)(=O)CCNC(C)=O | CC(=O)NCCS(=O)(=O)C(Br)CBr | -1.078 |
| methoxycarbonyl | C=CS(=O)(=O)CCC(=O)OC | COC(=O)CCS(=O)(=O)C(Br)CBr | -1.076 |
| nitro | C=CS(=O)(=O)CC[N+](=O)[O-] | O=[N+]([O-])CCS(=O)(=O)C(Br)CBr | -1.044 |
| phenoxy | C=CS(=O)(=O)CCOc1ccccc1 | O=S(=O)(CCOc1ccccc1)C(Br)CBr | -1.003 |

Bond dissociation enthalpy:

| substituent | molecule | product | bond dissociation enthalpy (eV) |
| --- | --- | --- | --- |
| dimethylamino | CN(C)c1ccc(CO)cc1 | CN(C)c1[c]cc(CO)cc1 + [H] | 4.815 |
| 4-chlorophenyl | OCc1ccc(-c2ccc(Cl)cc2)cc1 | OCc1c[c]c(-c2ccc(Cl)cc2)cc1 + [H] | 4.841 |
| cyclopropyl | OCc1ccc(C2CC2)cc1 | OCc1c[c]c(C2CC2)cc1 + [H] | 4.860 |
| isopropyl | CC(C)c1ccc(CO)cc1 | CC(C)c1[c]cc(CO)cc1 + [H] | 4.878 |
| acetoxy | CC(=O)Oc1ccc(CO)cc1 | CC(=O)Oc1[c]cc(CO)cc1 + [H] | 4.933 |
| bromo | OCc1ccc(Br)cc1 | OCc1c[c]c(Br)cc1 + [H] | 4.944 |
| fluoro | OCc1ccc(F)cc1 | OCc1c[c]c(F)cc1 + [H] | 4.963 |
| hydroperoxy | OCc1ccc(OO)cc1 | OCc1c[c]c(OO)cc1 + [H] | 4.969 |
| nitrosooxy | O=NOc1ccc(CO)cc1 | O=NOc1[c]cc(CO)cc1 + [H] | 4.978 |
| nitrooxy | O=[N+]([O-])Oc1ccc(CO)cc1 | O=[N+]([O-])Oc1[c]cc(CO)cc1 + [H] | 4.981 |
| sulfooxy | O=S(=O)(O)Oc1ccc(CO)cc1 | O=S(=O)(O)Oc1[c]cc(CO)cc1 + [H] | 4.994 |
| nitro | O=[N+]([O-])c1ccc(CO)cc1 | O=[N+]([O-])c1[c]cc(CO)cc1 + [H] | 5.003 |

Proton affinity:

| substituent | molecule | product | proton affinity (eV) |
| --- | --- | --- | --- |
| 4-nitrophenyl | O=[N+]([O-])c1ccc(CSCc2cccs2)cc1 | O=[N+]([O-])c1ccc(C[SH+]Cc2cccs2)cc1 | 8.604 |
| phenoxy | c1ccc(OCSCc2cccs2)cc1 | c1ccc(OC[SH+]Cc2cccs2)cc1 | 8.687 |
| 4-pyridyl | c1csc(CSCc2ccncc2)c1 | c1csc(C[SH+]Cc2ccncc2)c1 | 8.700 |
| H | CSCc1cccs1 | C[SH+]Cc1cccs1 | 8.799 |
| carboxymethyl | O=C(O)CCSCc1cccs1 | O=C(O)CC[SH+]Cc1cccs1 | 8.944 |
| 4-methylphenyl | Cc1ccc(CSCc2cccs2)cc1 | Cc1ccc(C[SH+]Cc2cccs2)cc1 | 8.997 |
| 2-oxopropyl | CC(=O)CCSCc1cccs1 | CC(=O)CC[SH+]Cc1cccs1 | 9.042 |
| trimethylsilyl | C[Si](C)(C)CSCc1cccs1 | C[Si](C)(C)C[SH+]Cc1cccs1 | 9.102 |